Vibrations, calculated (isolated molecules, harmonic):

**FN1CC[C@@H](c2ccccc2)C1, C10H12FN**

Frequencies (harmonic, cm-1): 41, 46, 100, 182, 210, 289, 332, 411, 415, 439, 535, 564, 626, 673, 711, 714, 770, 805, 817, 842, 858, 924, 937, 946, 959, 987, 996, 1005, 1018, 1034, 1052, 1078, 1098, 1145, 1173, 1200, 1210, 1229, 1246, 1264, 1302, 1317, 1326, 1339, 1349, 1360, 1391, 1475, 1488, 1489, 1508, 1533, 1633, 1654, 3060, 3067, 3081, 3088, 3130, 3148, 3151, 3159, 3173, 3187, 3196, 3208
Zero-point energy: 126.8 kcal/mol
Entropy at 298.15 K (vibrations below 60 cm^-1 counted as 60): 414.3 J/(mol K)
Rotational constants (GHz): 2.611, 0.504, 0.470

**C#CN[C@@]1(/N=N/c2cncnc2)CCOO1, C9H9N5O2**

Frequencies (harmonic, cm-1): 23, 53, 58, 74, 99, 104, 152, 224, 266, 278, 307, 362, 374, 408, 421, 460, 497, 511, 534, 572, 588, 623, 629, 679, 706, 732, 752, 816, 862, 879, 909, 941, 969, 991, 993, 1022, 1032, 1056, 1062, 1125, 1131, 1160, 1200, 1219, 1228, 1252, 1256, 1310, 1352, 1366, 1379, 1439, 1464, 1472, 1486, 1507, 1570, 1611, 1629, 2206, 3060, 3093, 3140, 3158, 3183, 3200, 3203, 3474, 3584
Zero-point energy: 115.0 kcal/mol
Entropy at 298.15 K (vibrations below 60 cm^-1 counted as 60): 500.2 J/(mol K)
Rotational constants (GHz): 1.261, 0.273, 0.236